Computed reaction thermochemistry (isolated molecules, 298.15 K, ±0.5 kcal/mol):

| reaction | ΔH (kcal/mol) | ΔG (kcal/mol) |
| --- | --- | --- |
| FCCCCBr + C = CCCCBr + CF | 6.3 | 5.0 |
| FCCCCBr + C = CCCBr + CCF | 2.5 | 0.5 |
| FCCCCBr = C=CCCF + Br | 17.6 | 6.9 |
| FCCCCBr + ClCl = FCCC(Cl)CBr + Cl | -30.1 | -29.4 |
| FCCCCBr + Cl = FCCCCCl + Br | 2.1 | 2.0 |
| FCCCCBr + N = NCCCCF + Br | 6.3 | 6.5 |
| FCCCCBr + ClCl = FCCCC(Cl)Br + Cl | -26.4 | -25.9 |
| CN=C(COC)OC + ClCl = CN=C(COC)OCCl + Cl | -28.5 | -28.2 |
| CN=C(COC)OC + C = CCOC + CN=COC | 3.0 | 0.9 |
| CN=C(COC)OC + C = CN=C(C)OC + COC | 2.1 | -0.2 |
| CN=C(COC)OC + [H][H] = CNC(COC)OC | -14.8 | -6.4 |
| CN=C(COC)OC + ClCl = CN=C(COCCl)OC + Cl | -31.8 | -30.9 |
| CC(C)C(=O)OO + [H][H] = CC(C)C(=O)O + O | -77.7 | -80.2 |
| CC(C)C(=O)OO + CSC = CC(C)C(=O)O + CS(C)=O | -47.2 | -47.2 |
| CC(C)C(=O)OO + ClCl = CC(CCl)C(=O)OO + Cl | -27.2 | -26.7 |
| CC(C)C(=O)OO + ClCl = CC(C)(Cl)C(=O)OO + Cl | -27.0 | -26.0 |
| CC(C)C(=O)OO + C = CC(=O)OO + CCC | 3.9 | 1.7 |
| CN(C)C1COCN1 + ClCl = CN(C)C1COC(Cl)N1 + Cl | -37.1 | -36.8 |
| CN(C)C1COCN1 + ClCl = CN(C)C1(Cl)COCN1 + Cl | -35.7 | -35.2 |
| CC(CS)CCO + C = CCC(C)CS + CO | 5.7 | 3.7 |
| CC(CS)CCO = C=CC(C)CS + O | 7.7 | -3.7 |
| CC(CS)CCO + C = CC(C)CCO + CS | 4.0 | 1.6 |
| CC(CS)CCO = CC(CS)CC=O + [H][H] | 15.7 | 7.1 |
| CC(CS)CCO + ClCl = CC(CS)C(Cl)CO + Cl | -32.7 | -31.8 |
| CC(CS)CCO + ClCl = CC(Cl)(CS)CCO + Cl | -33.0 | -31.9 |
| CC#CCC(=O)OO + ClCl = O=C(CC#CCCl)OO + Cl | -23.6 | -22.8 |
| CC#CCC(=O)OO + ClCl = CC#CC(Cl)C(=O)OO + Cl | -22.0 | -21.6 |
| CC#CCC(=O)OO + C = CC#CCC + O=COO | 7.3 | 5.4 |
| CC#CCC(=O)OO + [H][H] = CC=CCC(=O)OO | -41.3 | -31.7 |
| CC#CCC(=O)OO + [H][H] = CC#CCC(=O)O + O | -78.9 | -81.6 |
| CC#CCC(=O)OO + CSC = CC#CCC(=O)O + CS(C)=O | -48.4 | -48.5 |
| CC#CCC(=O)OO + C = CC#CC + CC(=O)OO | -1.7 | -3.2 |